Bonds broken and formed (computed, isolated molecules, 298.15 K, bond dissociation enthalpies in kJ/mol, ±1.8 kJ/mol):

ON=CCBr + CCl (chloromethane) → CC(Br)C=NO + Cl (hydrogen chloride)
Broken: C-H in ON=CCBr 363.1, C-Cl in CCl (chloromethane) 349.7
Formed: C-C in CC(Br)C=NO 325.0, H-Cl in Cl (hydrogen chloride) 431.1
ΔH = 712.8 - 756.1 = -43.3 kJ/mol